Heats of reaction, calculated (isolated molecules, 298.15 K, machine-learned potential, ±0.6 kcal/mol):

| reaction | type | ΔH (kcal/mol) | ΔG (kcal/mol) |
| --- | --- | --- | --- |
| NCc1nc(S)c[nH]1 + ClCl ⇌ NC(Cl)c1nc(S)c[nH]1 + Cl | chlorination of a saturated carbon | -31.8 | -31.1 |
| Nc1c[nH]c(C(=O)O)n1 ⇌ Nc1c[nH]cn1 + O=C=O | loss of carbon dioxide | -1.3 | -12.3 |
| Nc1c[nH]c(C(F)(F)F)n1 + ClCl ⇌ Nc1nc(C(F)(F)F)[nH]c1Cl + Cl | chlorination of the aromatic ring | -25.8 | -25.4 |